Tautomeric equilibria (computed, isolated molecules, 298.15 K, ±0.4 kcal/mol)

tautomer A	tautomer B	ΔH (A to B) (kcal/mol)	ΔG (A to B) (kcal/mol)	B at equilibrium (%)
O=Cc1cc(=O)[nH]o1	O=Cc1cc(O)no1	-6.4	-6.3	>99
O=c1cc([N+](=O)[O-])[nH]o1	O=[N+]([O-])c1cc(O)on1	-0.6	-0.9	81
O=C1CC([N+](=O)[O-])=NO1	O=[N+]([O-])c1cc(O)on1	3.1	3.2	<1
O=[N+]([O-])c1cc(=S)[nH]o1	O=[N+]([O-])c1cc(S)no1	-11.2	-11.5	>99
OCc1cc(=S)[nH]o1	OCc1cc(S)no1	-9.1	-9.8	>99
OCc1cc(=S)o[nH]1	OCc1cc(S)on1	-9.5	-10.8	>99
OCC1=NOC(=S)C1	OCc1cc(S)on1	-6.3	-7.3	>99
O=c1cc(-c2ccccc2)o[nH]1	Oc1cc(-c2ccccc2)on1	-4.4	-4.4	>99
O=c1cc(C(F)(F)F)o[nH]1	Oc1cc(C(F)(F)F)on1	-5.5	-5.4	>99
O=C1CC(C2CC2)=NO1	Oc1cc(C2CC2)no1	5.8	6.0	<1
O=c1cc(C2CC2)[nH]o1	Oc1cc(C2CC2)no1	0.6	0.6	28
O=c1cc(Cl)[nH]o1	Oc1cc(Cl)no1	-0.3	-0.4	67
O=C1CC(Cl)=NO1	Oc1cc(Cl)no1	4.8	4.9	<1
O=c1cc(Cl)o[nH]1	Oc1cc(Cl)on1	-4.3	-4.2	>99
O=c1cc(F)[nH]o1	Oc1cc(F)no1	-0.8	-0.9	81
O=C1CC(F)=NO1	Oc1cc(F)no1	4.8	4.9	<1
O=C1CC(S)=NO1	Oc1cc(S)no1	5.7	5.7	<1
O=c1cc(S)[nH]o1	Oc1cc(S)no1	-0.2	-0.2	59
Oc1cc(=S)[nH]o1	Oc1cc(S)no1	-8.6	-9.1	>99
O=C1CC(=S)NO1	Oc1cc(S)no1	1.6	1.5	7